# Calculated reaction enthalpies from bond strengths (gas phase, 298.15 K, bond dissociation enthalpies in kcal/mol, from a machine-learned potential, ±0.5 kcal/mol)

CC(=O)OC1C=C1S + N → CC(=O)OC1C=C1N + S
Broken: C-S in CC(=O)OC1C=C1S 89.6, N-H in N 107.2
Formed: C-N in CC(=O)OC1C=C1N 106.7, S-H in S 90.9
ΔH = 196.8 - 197.6 = -0.8 kcal/mol

COC(C)(O)CO + [H][H] → O + COC(C)(C)O
Broken: O-C in COC(C)(O)CO 98.7, H-H in [H][H] 104.1
Formed: O-H in O 118.6, C-H in COC(C)(C)O 103.4
ΔH = 202.8 - 222.0 = -19.2 kcal/mol